Geometry, computed (isolated molecules, Å, at the energy minimum)

C=CO[C@@H](/C=C/CC#N)CCl, C8H10ClNO:

Rotational constants (GHz): 1.318, 0.491, 0.391

21
C=CO[C@@H](/C=C/CC#N)CCl C8H10ClNO
C -2.12 -1.37 0.94
C -2.40 -0.28 0.23
O -1.61 0.80 0.01
C -0.41 0.89 0.74
C 0.72 0.11 0.12
C 0.64 -0.47 -1.07
C 1.75 -1.25 -1.73
C 2.97 -1.29 -0.93
N 3.92 -1.30 -0.27
C -0.02 2.36 0.78
Cl -1.16 3.30 1.78
H -1.18 -1.53 1.44
H -2.87 -2.14 1.03
H -3.34 -0.16 -0.28
H -0.57 0.54 1.77
H 1.63 0.05 0.70
H -0.29 -0.42 -1.64
H 1.43 -2.27 -1.92
H 1.99 -0.81 -2.70
H 0.96 2.48 1.21
H -0.04 2.77 -0.22

C=CO[C@@H](/C=C\CC#N)CCl, C8H10ClNO:

Rotational constants (GHz): 0.984, 0.726, 0.464

21
C=CO[C@@H](/C=C\CC#N)CCl C8H10ClNO
C 1.11 1.39 -1.71
C 1.64 1.84 -0.57
O 1.28 1.52 0.70
C 0.19 0.62 0.86
C 0.62 -0.78 0.57
C -0.09 -1.73 -0.04
C -1.49 -1.57 -0.58
C -1.51 -1.73 -2.04
N -1.50 -1.83 -3.19
C -0.22 0.81 2.32
Cl -1.72 -0.07 2.66
H 0.31 0.67 -1.77
H 1.51 1.77 -2.64
H 2.45 2.54 -0.56
H -0.64 0.95 0.22
H 1.62 -1.02 0.91
H 0.36 -2.70 -0.19
H -2.14 -2.33 -0.15
H -1.92 -0.61 -0.32
H -0.40 1.86 2.52
H 0.55 0.43 2.99

CC(=O)NC(=S)Cc1ccc(F)cc1, C10H10FNOS:

Rotational constants (GHz): 0.872, 0.389, 0.307

24
CC(=O)NC(=S)Cc1ccc(F)cc1 C10H10FNOS
C 2.42 2.59 -0.03
C 1.57 1.57 0.67
O 0.58 1.84 1.31
N 2.06 0.27 0.50
C 1.56 -0.94 0.95
S 2.48 -2.28 0.78
C 0.15 -0.98 1.49
C -0.86 -0.87 0.37
C -0.90 -1.85 -0.63
C -1.83 -1.79 -1.65
C -2.73 -0.73 -1.67
F -3.63 -0.66 -2.66
C -2.72 0.25 -0.69
C -1.78 0.17 0.33
H 2.06 3.58 0.23
H 2.34 2.46 -1.11
H 3.47 2.49 0.24
H 2.95 0.18 0.05
H 0.05 -1.94 2.00
H -0.00 -0.17 2.20
H -0.19 -2.67 -0.60
H -1.88 -2.54 -2.43
H -3.44 1.06 -0.74
H -1.75 0.94 1.09

C#C[C@@H]1CC[C@@H](NS(=O)(=O)c2nnno2)[C@@H]1C=C, C10H12N4O3S:

Rotational constants (GHz): 0.571, 0.282, 0.255

30
C#C[C@@H]1CC[C@@H](NS(=O)(=O)c2nnno2)[C@@H]1C=C C10H12N4O3S
C -0.47 3.40 -0.67
C 0.28 2.54 -1.04
C 1.17 1.47 -1.49
C 0.54 0.67 -2.66
C -0.29 -0.46 -2.01
C -0.01 -0.34 -0.50
N 0.08 -1.62 0.21
S -1.23 -2.48 0.54
O -0.84 -3.65 1.23
O -2.08 -2.48 -0.59
C -2.09 -1.49 1.76
N -1.61 -0.46 2.38
N -2.64 -0.09 3.22
N -3.64 -0.82 3.10
O -3.32 -1.81 2.11
C 1.34 0.38 -0.42
C 1.68 0.83 0.96
C 2.72 0.36 1.65
H -1.13 4.17 -0.34
H 2.13 1.90 -1.77
H -0.05 1.31 -3.31
H 1.35 0.24 -3.26
H 0.02 -1.44 -2.36
H -1.35 -0.36 -2.22
H -0.76 0.29 -0.02
H 0.74 -1.62 0.98
H 2.11 -0.31 -0.78
H 1.01 1.55 1.42
H 3.41 -0.35 1.21
H 2.93 0.69 2.66

C#C[C@@H]1CC[C@@H](NS(=O)(=O)c2nnno2)[C@H]1C=C, C10H12N4O3S:

Rotational constants (GHz): 0.783, 0.241, 0.212

30
C#C[C@@H]1CC[C@@H](NS(=O)(=O)c2nnno2)[C@H]1C=C C10H12N4O3S
C 0.94 -0.39 -4.42
C 0.77 -0.57 -3.24
C 0.55 -0.78 -1.81
C -0.34 -2.02 -1.50
C -1.33 -1.56 -0.41
C -0.77 -0.25 0.12
N 0.34 -0.47 1.08
S 0.07 -0.78 2.62
O 1.31 -0.95 3.28
O -1.00 -1.71 2.74
C -0.59 0.75 3.26
N -0.66 1.88 2.62
N -1.22 2.73 3.55
N -1.47 2.17 4.63
O -1.05 0.80 4.49
C -0.16 0.40 -1.13
C 0.66 1.62 -0.84
C 1.95 1.78 -1.15
H 1.09 -0.23 -5.46
H 1.52 -0.92 -1.33
H -0.86 -2.35 -2.39
H 0.29 -2.84 -1.15
H -2.30 -1.35 -0.84
H -1.47 -2.29 0.38
H -1.53 0.39 0.58
H 1.14 0.13 0.95
H -1.02 0.70 -1.75
H 0.15 2.41 -0.30
H 2.47 2.68 -0.89
H 2.50 1.03 -1.70

C#C[C@@H]1CC[C@H](NS(=O)(=O)c2nnno2)[C@@H]1C=C, C10H12N4O3S:

Rotational constants (GHz): 0.666, 0.253, 0.219

30
C#C[C@@H]1CC[C@H](NS(=O)(=O)c2nnno2)[C@@H]1C=C C10H12N4O3S
C -0.91 2.97 -3.11
C -0.56 2.54 -2.04
C -0.10 2.02 -0.76
C 1.40 2.27 -0.48
C 1.86 1.11 0.42
C 0.60 0.26 0.65
N 0.89 -1.16 0.88
S 0.57 -1.90 2.25
O 0.81 -1.01 3.33
O 1.10 -3.21 2.18
C -1.20 -2.12 2.23
N -2.00 -1.81 1.27
N -3.25 -2.19 1.75
N -3.18 -2.68 2.88
O -1.80 -2.67 3.27
C -0.27 0.49 -0.60
C 0.24 -0.28 -1.78
C -0.34 -1.39 -2.23
H -1.23 3.35 -4.05
H -0.69 2.49 0.03
H 1.55 3.24 -0.02
H 1.95 2.27 -1.42
H 2.28 1.43 1.37
H 2.61 0.50 -0.08
H 0.06 0.62 1.52
H 0.91 -1.76 0.06
H -1.30 0.21 -0.41
H 1.14 0.09 -2.27
H -1.24 -1.77 -1.77
H 0.07 -1.93 -3.07